# Proton affinities of SC1CCCC(S)CC1 (computed, gas phase, 298.15 K, machine-learned potential, ±0.5 kcal/mol)

| ion formed | atom | proton affinity (kcal/mol) |
| --- | --- | --- |
| SC1CCCC([SH2+])CC1 | S | 195.6 |